Computed positions (Å) and forces (eV/Å, ±0.009), distorted molecules. Atoms in the order of the SMILES, hydrogens last

C=C[C@@H]1CC[C@@H](c2ccc(C)cc2)C1

Energy above the relaxed shape: 9.515 eV

32
positions, forces
C -0.723 -1.343 -4.593 -2.376 1.709 -6.041
C -1.372 -0.865 -3.621 -4.549 5.195 3.651
C -0.979 -0.904 -2.153 -7.387 4.680 -0.426
C -2.189 -1.469 -1.334 9.316 -7.200 2.684
C -1.623 -1.273 0.189 -2.946 3.477 -3.353
C -1.240 0.259 0.075 2.945 1.326 0.885
C 0.140 0.514 0.963 -21.148 8.335 2.093
C 1.211 0.064 0.849 9.058 -9.323 -10.113
C 2.162 0.269 1.633 13.471 -0.256 3.032
C 2.192 1.064 2.729 -1.788 -0.529 0.907
C 3.278 1.287 3.765 0.309 -0.053 -10.157
C 0.908 1.535 2.887 -3.258 4.626 4.454
C -0.208 1.431 2.034 1.769 -2.031 0.368
C -0.812 0.590 -1.371 -7.970 -3.397 -2.140
H 0.111 -1.831 -4.499 4.546 -2.896 0.714
H -0.990 -1.080 -5.676 0.160 -0.637 1.721
H -2.365 -0.065 -3.840 2.798 -2.581 0.596
H -0.147 -1.385 -2.076 4.906 -3.291 0.991
H -2.170 -2.716 -1.513 -0.494 3.214 0.290
H -3.065 -1.135 -1.493 -6.055 2.790 -1.318
H -2.415 -1.317 0.908 -0.150 -0.657 0.593
H -0.803 -1.897 0.335 1.261 -0.915 0.476
H -2.089 1.042 0.395 1.935 -2.111 -0.401
H 1.485 -0.538 -0.127 -0.707 0.808 1.817
H 3.329 -0.098 1.230 -3.280 0.629 1.308
H 3.339 0.590 4.376 0.261 -6.178 5.822
H 4.151 1.221 3.104 0.439 0.464 0.686
H 3.121 2.163 4.106 -0.533 5.984 2.795
H 0.693 2.230 3.878 0.656 -1.679 -2.296
H -1.279 1.741 2.279 2.013 -0.244 -0.411
H -1.586 1.295 -1.950 1.075 -1.495 1.435
H 0.005 0.938 -1.747 5.715 2.241 -0.662

CS(=O)(=O)[C@@H]1C[C@H]1Br

Energy above the relaxed shape: 3.501 eV

15
positions, forces
C -0.183 -0.569 -1.937 -4.951 -4.648 -1.860
S -1.147 -0.079 -0.498 0.837 3.722 -3.902
O -2.346 -0.866 -0.414 0.728 0.272 0.613
O -1.175 1.400 -0.790 -0.595 -2.813 1.872
C 0.060 -0.360 0.724 -3.319 2.148 -0.375
C 0.188 0.582 1.936 -10.977 3.202 4.463
C 0.974 0.670 0.952 11.999 3.103 -8.144
Br 2.868 -0.075 1.374 -0.709 0.236 -0.259
H -0.928 -0.658 -2.885 1.557 1.677 1.975
H 0.748 -0.157 -2.077 1.729 1.234 -0.240
H -0.173 -1.699 -1.970 0.935 0.758 0.932
H 0.250 -1.313 0.898 1.051 -4.034 0.641
H 0.111 0.177 2.846 1.188 -1.762 3.135
H -0.708 1.393 1.988 2.036 -1.483 -0.551
H 1.303 1.531 0.224 -1.507 -1.608 1.701